Proton affinities (computed, isolated molecules, 298.15 K, machine-learned potential, ±0.02 eV):

**CN(C)c1cccc(NCC=O)c1**

ion formed: atom; proton affinity (eV)
C[NH+](C)c1cccc(NCC=O)c1: N; 9.938
CN(C)c1cccc([NH2+]CC=O)c1: N; 9.639

**CN(C)c1cccc(NCCN)c1**

CN(C)c1cccc([NH2+]CCN)c1: N; 10.118
C[NH+](C)c1cccc(NCCN)c1: N; 10.096
CN(C)c1cccc(NCC[NH3+])c1: N; 9.875

**CN(C)c1cccc(NCCc2ccccc2)c1**

CN(C)c1cccc([NH2+]CCc2ccccc2)c1: N; 9.995
C[NH+](C)c1cccc(NCCc2ccccc2)c1: N; 9.992

**CN(C)c1cccc(NCCl)c1**

C[NH+](C)c1cccc(NCCl)c1: N; 9.865
CN(C)c1cccc([NH2+]CCl)c1: N; 9.310